# Computed conformers (gas phase, atoms numbered as in the SMILES, hydrogens last, from a machine-learned potential, ±0.004 eV)

## CC(C)(C)c1ccc2ccc(C(=O)O)cc2n1

| conformer | shape | ΔE (eV) |
| --- | --- | --- |
| 1 | C1-C2-C5-C6 -180°; C10-C11-C12-O13 0°; C11-C12-O14-H31 180° | 0.000 |
| 2 | C1-C2-C5-C6 180°; C10-C11-C12-O13 180°; C11-C12-O14-H31 -180° | 0.020 |
| 3 | C1-C2-C5-C6 -121°; C10-C11-C12-O13 180°; C11-C12-O14-H31 -180° | 0.023 |
| 4 | C1-C2-C5-C6 -179°; C10-C11-C12-O13 17°; C11-C12-O14-H31 6° | 0.234 |
| 5 | C1-C2-C5-C6 -179°; C10-C11-C12-O13 -157°; C11-C12-O14-H31 7° | 0.289 |

## C#Cc1ccc(B(O)O)o1

| conformer | shape | ΔE (eV) |
| --- | --- | --- |
| 1 | C5-C6-B7-O8 180°; C6-B7-O8-H14 0°; C6-B7-O9-H15 -180° | 0.000 |
| 2 | C5-C6-B7-O8 179°; C6-B7-O8-H14 0°; C6-B7-O9-H15 0° | 0.107 |
| 3 | C5-C6-B7-O8 -180°; C6-B7-O8-H14 180°; C6-B7-O9-H15 0° | 0.128 |

15
C#Cc1ccc(B(O)O)o1 conformer 1, 0.000 eV
C -1.539 -3.251 -1.449
C -1.238 -2.134 -1.107
C -0.899 -0.818 -0.717
C -1.478 0.389 -0.979
C -0.681 1.360 -0.313
C 0.331 0.692 0.313
B 1.532 1.121 1.195
O 2.405 0.208 1.701
O 1.700 2.442 1.455
O 0.200 -0.655 0.066
H -1.802 -4.234 -1.751
H -2.360 0.544 -1.573
H -0.827 2.425 -0.292
H 2.184 -0.691 1.450
H 2.472 2.602 2.002

15
C#Cc1ccc(B(O)O)o1 conformer 2, 0.107 eV
C 0.672 -3.752 -0.502
C 0.478 -2.615 -0.146
C 0.253 -1.290 0.290
C 0.209 -0.735 1.535
C -0.057 0.648 1.336
C -0.160 0.856 -0.010
B -0.432 2.096 -0.917
O -0.460 1.974 -2.266
O -0.650 3.335 -0.406
O 0.031 -0.341 -0.658
H 0.843 -4.752 -0.816
H 0.351 -1.260 2.462
H -0.158 1.396 2.104
H -0.294 1.075 -2.553
H -0.626 3.365 0.549

15
C#Cc1ccc(B(O)O)o1 conformer 3, 0.128 eV
C -0.956 -3.796 -0.631
C -0.481 -2.714 -0.389
C 0.091 -1.453 -0.100
C 1.336 -1.097 0.332
C 1.313 0.318 0.445
C 0.063 0.736 0.077
B -0.594 2.141 -0.007
O -1.882 2.241 -0.415
O 0.090 3.277 0.320
O -0.690 -0.356 -0.258
H -1.376 -4.748 -0.843
H 2.148 -1.772 0.535
H 2.128 0.948 0.760
H -2.182 3.153 -0.425
H 0.992 3.122 0.599

## CC(=O)N[C@]1(Br)CC[C@H](C)O[C@H]1SCCCOc1nc[nH]n1

| conformer | shape | ΔE (eV) |
| --- | --- | --- |
| 1 | C1-C2-N4-C5 -175°; C2-N4-C5-Br6 69°; O11-C12-S13-C14 -45°; C12-S13-C14-C15 -69°; S13-C14-C15-C16 -64°; N4 on C5 axial; Br6 on C5 equatorial; C10 on C9 equatorial; S13 on C12 axial | 0.000 |
| 2 | C1-C2-N4-C5 -166°; C2-N4-C5-Br6 70°; O11-C12-S13-C14 -79°; C12-S13-C14-C15 -77°; S13-C14-C15-C16 178°; N4 on C5 equatorial; Br6 on C5 axial; C10 on C9 axial; S13 on C12 equatorial | 0.038 |
| 3 | C1-C2-N4-C5 -174°; C2-N4-C5-Br6 69°; O11-C12-S13-C14 -119°; C12-S13-C14-C15 69°; S13-C14-C15-C16 62°; N4 on C5 axial; Br6 on C5 equatorial; C10 on C9 equatorial; S13 on C12 axial | 0.047 |
| 4 | C1-C2-N4-C5 173°; C2-N4-C5-Br6 -178°; O11-C12-S13-C14 -122°; C12-S13-C14-C15 -169°; S13-C14-C15-C16 166°; N4 on C5 equatorial; Br6 on C5 axial; C10 on C9 axial; S13 on C12 equatorial | 0.060 |
| 5 | C1-C2-N4-C5 172°; C2-N4-C5-Br6 -64°; O11-C12-S13-C14 -55°; C12-S13-C14-C15 -162°; S13-C14-C15-C16 73°; hydrogen bond N21-H···O3 1.92 Å | 0.088 |

## CC(=O)N[C@]1(Br)CC[C@H](C)O[C@@H]1SCCCOc1nc[nH]n1

| conformer | shape | ΔE (eV) |
| --- | --- | --- |
| 1 | C1-C2-N4-C5 -173°; C2-N4-C5-Br6 70°; O11-C12-S13-C14 49°; C12-S13-C14-C15 95°; S13-C14-C15-C16 -58°; N4 on C5 axial; Br6 on C5 equatorial; C10 on C9 equatorial; S13 on C12 equatorial | 0.000 |
| 2 | C1-C2-N4-C5 -171°; C2-N4-C5-Br6 70°; O11-C12-S13-C14 42°; C12-S13-C14-C15 63°; S13-C14-C15-C16 177°; N4 on C5 axial; Br6 on C5 equatorial; C10 on C9 equatorial; S13 on C12 equatorial | 0.097 |
| 3 | C1-C2-N4-C5 -171°; C2-N4-C5-Br6 69°; O11-C12-S13-C14 48°; C12-S13-C14-C15 59°; S13-C14-C15-C16 57°; N4 on C5 axial; Br6 on C5 equatorial; C10 on C9 equatorial; S13 on C12 equatorial | 0.108 |
| 4 | C1-C2-N4-C5 -169°; C2-N4-C5-Br6 68°; O11-C12-S13-C14 43°; C12-S13-C14-C15 62°; S13-C14-C15-C16 176°; N4 on C5 axial; Br6 on C5 equatorial; C10 on C9 equatorial; S13 on C12 equatorial | 0.127 |
| 5 | C1-C2-N4-C5 -170°; C2-N4-C5-Br6 72°; O11-C12-S13-C14 158°; C12-S13-C14-C15 -54°; S13-C14-C15-C16 -173°; N4 on C5 axial; Br6 on C5 equatorial; C10 on C9 equatorial; S13 on C12 equatorial | 0.151 |

## CC(=O)N[C@]1(Br)CC[C@@H](C)O[C@H]1SCCCOc1nc[nH]n1

| conformer | shape | ΔE (eV) |
| --- | --- | --- |
| 1 | C1-C2-N4-C5 -166°; C2-N4-C5-Br6 69°; O11-C12-S13-C14 -89°; C12-S13-C14-C15 71°; S13-C14-C15-C16 -163°; N4 on C5 equatorial; Br6 on C5 axial; C10 on C9 equatorial; S13 on C12 equatorial | 0.000 |
| 2 | C1-C2-N4-C5 -172°; C2-N4-C5-Br6 71°; O11-C12-S13-C14 -81°; C12-S13-C14-C15 -78°; S13-C14-C15-C16 -180°; N4 on C5 equatorial; Br6 on C5 axial; C10 on C9 equatorial; S13 on C12 equatorial | 0.077 |
| 3 | C1-C2-N4-C5 -171°; C2-N4-C5-Br6 72°; O11-C12-S13-C14 35°; C12-S13-C14-C15 -89°; S13-C14-C15-C16 -63°; N4 on C5 equatorial; Br6 on C5 axial; C10 on C9 equatorial; S13 on C12 equatorial | 0.114 |
| 4 | C1-C2-N4-C5 -173°; C2-N4-C5-Br6 69°; O11-C12-S13-C14 60°; C12-S13-C14-C15 -62°; S13-C14-C15-C16 -175°; N4 on C5 equatorial; Br6 on C5 axial; C10 on C9 equatorial; S13 on C12 equatorial | 0.123 |
| 5 | C1-C2-N4-C5 167°; C2-N4-C5-Br6 -177°; O11-C12-S13-C14 55°; C12-S13-C14-C15 -56°; S13-C14-C15-C16 -54°; N4 on C5 equatorial; Br6 on C5 axial; C10 on C9 equatorial; S13 on C12 equatorial | 0.213 |

## CC(=O)N[C@]1(Br)CC[C@@H](C)O[C@@H]1SCCCOc1nc[nH]n1

| conformer | shape | ΔE (eV) |
| --- | --- | --- |
| 1 | C1-C2-N4-C5 -173°; C2-N4-C5-Br6 71°; O11-C12-S13-C14 59°; C12-S13-C14-C15 94°; S13-C14-C15-C16 -69°; N4 on C5 equatorial; Br6 on C5 axial; C10 on C9 equatorial; S13 on C12 axial; hydrogen bond N4-H···N22 2.25 Å | 0.000 |
| 2 | C1-C2-N4-C5 -171°; C2-N4-C5-Br6 76°; O11-C12-S13-C14 64°; C12-S13-C14-C15 135°; S13-C14-C15-C16 -49°; N4 on C5 equatorial; Br6 on C5 axial; C10 on C9 equatorial; S13 on C12 axial; hydrogen bond N4-H···N22 2.20 Å | 0.103 |
| 3 | C1-C2-N4-C5 170°; C2-N4-C5-Br6 -72°; O11-C12-S13-C14 89°; C12-S13-C14-C15 -68°; S13-C14-C15-C16 -179°; N4 on C5 equatorial; Br6 on C5 axial; C10 on C9 equatorial; S13 on C12 axial | 0.131 |
| 4 | C1-C2-N4-C5 -170°; C2-N4-C5-Br6 68°; O11-C12-S13-C14 47°; C12-S13-C14-C15 65°; S13-C14-C15-C16 179°; N4 on C5 equatorial; Br6 on C5 axial; C10 on C9 equatorial; S13 on C12 axial | 0.153 |
| 5 | C1-C2-N4-C5 -17°; C2-N4-C5-Br6 -61°; O11-C12-S13-C14 52°; C12-S13-C14-C15 133°; S13-C14-C15-C16 -60°; N4 on C5 equatorial; Br6 on C5 axial; C10 on C9 equatorial; S13 on C12 axial | 0.185 |